**Reaction enthalpies from bond strengths, calculated (gas phase, 298.15 K, bond dissociation enthalpies in kcal/mol, ±0.5 kcal/mol)**

O=C(O)C(=O)Cc1ccco1 + methane, C → 2-(2-oxopropyl)furan, CC(=O)Cc1ccco1 + formic acid, O=CO
Broken: C-C in O=C(O)C(=O)Cc1ccco1 81.2, C-H in methane, C 104.7
Formed: C-C in 2-(2-oxopropyl)furan, CC(=O)Cc1ccco1 85.8, C-H in formic acid, O=CO 98.4
ΔH = 185.9 - 184.2 = 1.7 kcal/mol

C#CCC(=O)C=CCBr + ammonia, N → NC=CCBr + C#CCC=O
Broken: C-C in C#CCC(=O)C=CCBr 97.3, N-H in ammonia, N 107.2
Formed: C-N in NC=CCBr 104.7, C-H in C#CCC=O 90.2
ΔH = 204.5 - 194.9 = 9.6 kcal/mol

C#CCC(=O)C=CCC(C)=O + hydrogen fluoride, F → fluoromethane, CF + C#CCC(=O)C=CCC=O
Broken: C-C in C#CCC(=O)C=CCC(C)=O 85.2, F-H in hydrogen fluoride, F 136.3
Formed: C-F in fluoromethane, CF 110.3, C-H in C#CCC(=O)C=CCC=O 89.5
ΔH = 221.5 - 199.8 = 21.7 kcal/mol

C#CCC(=O)C=CCC1CC1 + ammonia, N → aminocyclopropane, NC1CC1 + C#CCC(=O)C=CC
Broken: C-C in C#CCC(=O)C=CCC1CC1 81.2, N-H in ammonia, N 107.2
Formed: C-N in aminocyclopropane, NC1CC1 95.6, C-H in C#CCC(=O)C=CC 84.3
ΔH = 188.4 - 179.9 = 8.5 kcal/mol

C#CCC(=O)C=CCCc1ccccc1 + ammonia, N → C#CCC(=O)C=CCCN + benzene, c1ccccc1
Broken: C-C in C#CCC(=O)C=CCCc1ccccc1 103.9, N-H in ammonia, N 107.2
Formed: C-N in C#CCC(=O)C=CCCN 86.8, C-H in benzene, c1ccccc1 112.6
ΔH = 211.1 - 199.4 = 11.7 kcal/mol

C#CCC(=O)C=CCN + hydrogen chloride, Cl → NCC=CC(=O)CCl + acetylene, C#C
Broken: C-C in C#CCC(=O)C=CCN 117.7, Cl-H in hydrogen chloride, Cl 103.0
Formed: C-Cl in NCC=CC(=O)CCl 75.8, C-H in acetylene, C#C 133.2
ΔH = 220.7 - 209.0 = 11.7 kcal/mol

C#CCC(=O)C=CCOC + chloromethane, CCl → C#CCC(=O)C=CC + COCCl
Broken: C-C in C#CCC(=O)C=CCOC 98.4, C-Cl in chloromethane, CCl 83.6
Formed: C-C in C#CCC(=O)C=CC 102.7, C-Cl in COCCl 83.4
ΔH = 182.0 - 186.1 = -4.1 kcal/mol

C#CCC(=O)C=CCS + chlorine, ClCl → SCC=CCl + C#CCC(=O)Cl
Broken: C-C in C#CCC(=O)C=CCS 97.6, Cl-Cl in chlorine, ClCl 57.8
Formed: C-Cl in SCC=CCl 95.4, C-Cl in C#CCC(=O)Cl 83.7
ΔH = 155.4 - 179.1 = -23.7 kcal/mol